Conformers (calculated, isolated molecules, atoms numbered as in the SMILES, hydrogens last, from a machine-learned potential, ±0.4 kJ/mol)

CC(C)(C)[C@H]1CCS[C@H]2NCN[C@H]2CC1:

conformer	shape	relative energy (kJ/mol)
1	C1-C2-C5-C6 164°	0.0
2	C1-C2-C5-C6 169°	3.1
3	C1-C2-C5-C6 -55°	4.4
4	C1-C2-C5-C6 -70°	8.5

CC(C)(C)[C@H]1CCS[C@H]2NCN[C@@H]2CC1:

conformer	shape	relative energy (kJ/mol)
1	C1-C2-C5-C6 -51°	0.0
2	C1-C2-C5-C6 -57°	1.3
3	C1-C2-C5-C6 54°	2.2
4	C1-C2-C5-C6 68°	8.9

CC(C)(C)[C@H]1CCS[C@@H]2NCN[C@H]2CC1:

conformer	shape	relative energy (kJ/mol)
1	C1-C2-C5-C6 -62°	0.0
2	C1-C2-C5-C6 59°	7.8
3	C1-C2-C5-C6 175°	9.7
4	C1-C2-C5-C6 -65°	12.1
5	C1-C2-C5-C6 -61°	21.6

CC(C)(C)C1CCSCC1:

conformer	shape	relative energy (kJ/mol)
1	C1-C2-C5-C6 -58°; C2 on C5 equatorial	0.0
2	C1-C2-C5-C6 175°	18.0

CC(C)(C)[C@H]1CCSC[C@H]1CCCc1nnc[nH]1:

conformer	shape	relative energy (kJ/mol)
1	C1-C2-C5-C6 -53°; C9-C10-C11-C12 77°; C10-C11-C12-C13 -154°; C11-C12-C13-C14 66°; C12-C13-C14-N15 -144°; C2 on C5 equatorial; C11 on C10 axial	0.0
2	C1-C2-C5-C6 -43°; C9-C10-C11-C12 -56°; C10-C11-C12-C13 -173°; C11-C12-C13-C14 178°; C12-C13-C14-N15 69°; C2 on C5 equatorial; C11 on C10 axial	0.1
3	C1-C2-C5-C6 -168°; C9-C10-C11-C12 -50°; C10-C11-C12-C13 -162°; C11-C12-C13-C14 -64°; C12-C13-C14-N15 -21°; C2 on C5 equatorial; C11 on C10 axial	1.1
4	C1-C2-C5-C6 -55°; C9-C10-C11-C12 -120°; C10-C11-C12-C13 72°; C11-C12-C13-C14 -71°; C12-C13-C14-N15 113°; C2 on C5 equatorial; C11 on C10 axial	1.5
5	C1-C2-C5-C6 -57°; C9-C10-C11-C12 -112°; C10-C11-C12-C13 65°; C11-C12-C13-C14 179°; C12-C13-C14-N15 -114°; C2 on C5 equatorial; C11 on C10 axial	6.5

CC(C)(C)[C@H]1CCSC[C@H]1COc1nnon1:

conformer	shape	relative energy (kJ/mol)
1	C1-C2-C5-C6 74°; C9-C10-C11-O12 -52°; C10-C11-O12-C13 -80°; C11-O12-C13-N14 179°; C2 on C5 equatorial; C11 on C10 axial	0.0
2	C1-C2-C5-C6 -51°; C9-C10-C11-O12 -138°; C10-C11-O12-C13 -176°; C11-O12-C13-N14 180°; C2 on C5 equatorial; C11 on C10 axial	3.6
3	C1-C2-C5-C6 -43°; C9-C10-C11-O12 -56°; C10-C11-O12-C13 -179°; C11-O12-C13-N14 5°; C2 on C5 equatorial; C11 on C10 axial	5.9
4	C1-C2-C5-C6 68°; C9-C10-C11-O12 -138°; C10-C11-O12-C13 -177°; C11-O12-C13-N14 0°; C2 on C5 equatorial; C11 on C10 axial	10.8
5	C1-C2-C5-C6 69°; C9-C10-C11-O12 79°; C10-C11-O12-C13 -179°; C11-O12-C13-N14 -179°; C2 on C5 equatorial; C11 on C10 axial	13.8